A distorted molecule: calculated positions (Å), displacements from the relaxed shape (Å), forces (eV/Å, ±0.009) and work on the way back, half of force times distance (eV); atoms in the order of the SMILES, hydrogens last

**CCCOC(=O)OCC**

21
positions, displacements, forces, work
C -0.423 -3.307 0.439 0.040 -0.012 0.048 0.313 0.205 -8.579 0.201
C -1.517 -2.450 -0.301 0.062 0.054 -0.027 -2.467 -4.467 2.912 0.236
C -1.673 -1.120 0.174 -0.038 -0.053 -0.012 -0.963 4.070 1.995 0.102
O -0.419 -0.423 -0.158 -0.011 0.015 0.070 -0.095 -4.714 -2.176 0.111
C -0.326 0.750 0.143 -0.025 -0.088 0.009 0.496 9.653 3.604 0.415
O -1.098 1.472 0.830 0.023 0.003 0.079 1.163 -2.319 -1.752 0.059
O 0.879 1.367 -0.277 0.011 0.067 0.029 -1.334 -4.516 -0.795 0.170
C 1.133 2.662 0.062 0.022 -0.020 0.050 -1.307 1.577 -3.192 0.110
C 2.429 3.074 -0.518 -0.034 0.040 0.035 2.064 -3.620 -2.601 0.153
H 0.515 -2.863 0.121 0.006 0.004 -0.032 0.363 -0.135 0.363 0.005
H -0.436 -4.345 0.047 0.032 -0.013 -0.012 -0.110 0.624 0.536 0.009
H -0.560 -3.229 1.374 0.017 0.060 -0.101 -0.839 0.239 6.964 0.352
H -1.489 -2.502 -1.323 -0.026 0.020 0.036 0.534 -0.107 -2.578 0.054
H -2.565 -2.964 -0.047 -0.018 -0.009 0.003 1.929 0.961 -0.466 0.022
H -2.577 -0.512 -0.369 -0.107 0.016 -0.113 2.206 -1.406 1.713 0.226
H -1.651 -1.038 1.355 0.065 -0.043 0.084 -0.865 -0.139 -2.407 0.126
H 1.174 2.799 1.038 0.100 -0.005 -0.055 -0.043 0.341 4.702 0.132
H 0.310 3.294 -0.297 -0.006 0.008 0.126 0.204 0.055 -0.050 0.004
H 2.438 2.810 -1.665 -0.038 -0.092 -0.032 -0.078 0.922 2.028 0.073
H 2.635 4.086 -0.344 -0.058 0.013 -0.016 0.376 1.344 0.151 0.003
H 3.296 2.388 -0.129 0.059 -0.017 -0.011 -1.546 1.433 -0.368 0.056

Sum of the work: 2.620 eV. Energy above the relaxed shape: 2.571 eV